Enthalpies of isomers of C13H22BN5O5 (computed, isolated molecules, 298.15 K, ±1.4 kJ/mol)

| isomer | ΔH relative to the lowest isomer listed (kJ/mol) |
| --- | --- |
| CC(C)(C)[C@H]1[C@H](N(OC[C@H](O)c2ccncn2)B(O)O)N1C(N)=O | 0 |
| CC(C)(C)[C@H]1[C@H](N(OC[C@@H](O)c2ccncn2)B(O)O)N1C(N)=O | 8 |
| CC(C)(C)[C@H]1[C@@H](N(OC[C@H](O)c2ccncn2)B(O)O)N1C(N)=O | 23 |
| CC(C)(C)[C@H]1[C@@H](N(OC[C@@H](O)c2ccncn2)B(O)O)N1C(N)=O | 25 |